**Tautomers (computed, gas phase, 298.15 K, ±0.7 kcal/mol)**

tautomer A: tautomer B; ΔH (A to B) (kcal/mol); ΔG (A to B) (kcal/mol)
CCNC(=O)c1cccc(F)c1: CCN=C(O)c1cccc(F)c1; 13.4; 13.5
CCNC(=O)c1cccc(NC(C)=O)c1: CCN=C(O)c1cccc(NC(C)=O)c1; 14.1; 14.2
CCNC(=O)c1cccc(NC(C)=O)c1: CCNC(=O)c1cccc(N=C(C)O)c1; 10.5; 11.1
CCNC(=O)c1cccc(NC(C)=O)c1: CCN=C(O)c1cccc(N=C(C)O)c1; 24.8; 25.5
CCNC(=O)c1cccc(NC(C)=O)c1: C=C(O)Nc1cccc(C(=O)NCC)c1; 24.7; 25.4
CCNC(=O)c1cccc(O)c1: CCN=C(O)C1=CC=CC(=O)C1; 30.5; 29.8
CCNC(=O)c1cccc(O)c1: CCN=C(O)c1cccc(O)c1; 13.9; 13.9
CCNC(=O)c1cccc(O)c1: CCNC(=O)C1=CC=CC(=O)C1; 18.3; 17.5
CCNC(=O)c1cccc(OC(C)=O)c1: C=C(O)Oc1cccc(C(O)=NCC)c1; 38.5; 39.1
CCNC(=O)c1cccc(OC(C)=O)c1: CCN=C(O)c1cccc(OC(C)=O)c1; 14.2; 14.4
CCNC(=O)c1cccc(OC(C)=O)c1: C=C(O)Oc1cccc(C(=O)NCC)c1; 25.1; 25.6